Acidities, computed (isolated molecules, 298.15 K, from a machine-learned potential, ±0.5 kcal/mol)

**Sc1ccc(C2CC2)nc1**

ion formed           atom  deprotonation enthalpy (kcal/mol)
[S-]c1ccc(C2CC2)nc1  S     335.1

**C#CCS(=O)(=O)NCOC**

ion formed             atom  deprotonation enthalpy (kcal/mol)
C#CCS(=O)(=O)[N-]COC   N     339.0
C#C[CH-]S(=O)(=O)NCOC  C     348.8
[C-]#CCS(=O)(=O)NCOC   C     359.7

**CC(=O)OC1COC(C(=O)N=[N+]=[N-])C1**

ion formed                             atom  deprotonation enthalpy (kcal/mol)
CC(=O)OC1CO[C-](C(=O)N=[N+]=[N-])C1    C     356.0
[CH2-]C(=O)OC1COC(C(=O)N=[N+]=[N-])C1  C     363.7

**C=CC(C)CNC(C)=O**

ion formed            atom  deprotonation enthalpy (kcal/mol)
C=CC(C)C[N-]C(C)=O    N     358.5
C=CC(C)CNC([CH2-])=O  C     375.3

**CC(=O)OC(O)(C#N)Cc1ccc(Cl)cc1**

ion formed                          atom  deprotonation enthalpy (kcal/mol)
CC(=O)OC([O-])(C#N)Cc1ccc(Cl)cc1    O     333.0
[CH2-]C(=O)OC(O)(C#N)Cc1ccc(Cl)cc1  C     346.4

**Cc1ccc(SC2Sc3nn[nH]c3C2N)c(F)c1**

ion formed                           atom  deprotonation enthalpy (kcal/mol)
Cc1ccc(SC2Sc3nn[n-]c3C2N)c(F)c1      N     332.0
Cc1ccc(SC2Sc3nn[nH]c3C2[NH-])c(F)c1  N     368.6

**C#CC1CN(O)CCO1**

ion formed         atom  deprotonation enthalpy (kcal/mol)
[C-]#CC1CN(O)CCO1  C     366.7
C#CC1CN([O-])CCO1  O     367.8

**COC(=O)c1nc(C#N)cc(CO)n1**

ion formed                   atom  deprotonation enthalpy (kcal/mol)
COC(=O)c1nc(C#N)cc(C[O-])n1  O     351.6